**Conformers of N[C@H](CCc1nnsn1)c1csc(C(F)(F)F)c1 (computed, gas phase, atoms numbered as in the SMILES, hydrogens last, ±0.4 kJ/mol)**

| conformer | shape | ΔE (kJ/mol) |
| --- | --- | --- |
| 1 | H19-N1-C2-C3 179°; N1-C2-C3-C4 170°; C2-C3-C4-C5 72°; C3-C4-C5-N6 -133°; N1-C2-C10-C11 -132° | 0.0 |
| 2 | H19-N1-C2-C3 -178°; N1-C2-C3-C4 176°; C2-C3-C4-C5 -64°; C3-C4-C5-N6 -69°; N1-C2-C10-C11 -140° | 0.9 |
| 3 | H19-N1-C2-C3 -58°; N1-C2-C3-C4 176°; C2-C3-C4-C5 -63°; C3-C4-C5-N6 -67°; N1-C2-C10-C11 29° | 1.6 |
| 4 | H19-N1-C2-C3 177°; N1-C2-C3-C4 172°; C2-C3-C4-C5 -67°; C3-C4-C5-N6 90°; N1-C2-C10-C11 -129° | 4.0 |
| 5 | H19-N1-C2-C3 -177°; N1-C2-C3-C4 -63°; C2-C3-C4-C5 66°; C3-C4-C5-N6 -122°; N1-C2-C10-C11 -144° | 4.4 |